One bond to hydrogen stretched or pressed: calculated positions (Å) and forces (eV/Å, ±0.009); atoms in the order of the SMILES, hydrogens last

molecule	bond	relaxed length (Å)	length (Å)	force on H, away from its neighbour (eV/Å)	energy above the relaxed shape (eV)
CS[C@@H](Cl)CCF	C5–H13	1.091	1.200	-2.612	0.157
CC(=O)[C@@H]1C(=O)NC(=O)[C@H]1B(O)O	C1–H15	1.091	1.003	3.745	0.151
NC(=O)/C=C/[C@@H]1C[C@@H]1[SiH3]	N1–H10	1.000	1.301	-5.872	1.197
CN(C)[C@@H](O)/C=C/C(=O)Br	O5–H18	0.961	1.057	-3.531	0.189

**CS[C@@H](Cl)CCF**

C1: at (2.779, -0.590, -0.104); force (-0.014, -0.011, -0.011)
S2: at (1.642, 0.669, 0.490); force (-0.002, -0.007, -0.013)
C3: at (0.091, -0.114, 0.062); force (0.026, 0.119, -0.064)
Cl4: at (-0.172, -1.642, 0.987); force (-0.018, 0.011, 0.011)
C5: at (-1.050, 0.853, 0.323); force (0.461, 1.951, -1.125)
C6: at (-2.383, 0.330, -0.151); force (0.010, 0.131, -0.070)
F7: at (-2.329, 0.111, -1.522); force (-0.012, -0.015, -0.010)
H8: at (3.783, -0.218, 0.075); force (0.017, 0.016, 0.004)
H9: at (2.633, -1.517, 0.443); force (0.002, -0.017, 0.011)
H10: at (2.643, -0.757, -1.171); force (0.004, 0.007, 0.003)
H11: at (0.109, -0.420, -0.981); force (0.000, -0.007, 0.011)
H12: at (-1.109, 1.069, 1.391); force (0.025, 0.075, -0.026)
H13: at (-0.804, 1.877, -0.252); force (-0.529, -2.229, 1.254)
H14: at (-2.639, -0.615, 0.323); force (0.022, -0.015, 0.016)
H15: at (-3.171, 1.059, 0.035); force (0.007, -0.009, 0.007)

**CC(=O)[C@@H]1C(=O)NC(=O)[C@H]1B(O)O**

C1: at (-2.468, 0.913, -1.464); force (-0.210, -3.343, -1.145)
C2: at (-1.743, 0.036, -0.490); force (-0.014, -0.078, -0.049)
O3: at (-2.291, -0.788, 0.203); force (0.010, -0.004, 0.016)
C4: at (-0.223, 0.232, -0.414); force (0.003, 0.007, 0.029)
C5: at (0.433, -0.423, -1.631); force (-0.013, 0.002, -0.013)
O6: at (0.215, -0.204, -2.794); force (0.004, 0.003, -0.011)
N7: at (1.356, -1.336, -1.154); force (-0.004, -0.003, 0.048)
C8: at (1.448, -1.384, 0.223); force (-0.003, 0.002, -0.037)
O9: at (2.241, -2.061, 0.838); force (0.010, -0.008, 0.013)
C10: at (0.426, -0.438, 0.791); force (0.004, 0.006, -0.017)
B11: at (1.046, 0.491, 1.917); force (-0.022, 0.025, -0.017)
O12: at (2.037, 0.056, 2.727); force (0.014, -0.005, 0.013)
O13: at (0.533, 1.743, 2.050); force (0.009, -0.017, 0.009)
H14: at (-3.509, 0.613, -1.534); force (0.026, -0.058, -0.018)
H15: at (-2.408, 1.864, -1.151); force (0.218, 3.552, 1.168)
H16: at (-1.979, 0.859, -2.437); force (-0.025, -0.076, 0.013)
H17: at (-0.016, 1.301, -0.473); force (-0.004, -0.001, 0.001)
H18: at (1.939, -1.886, -1.764); force (0.005, -0.001, -0.006)
H19: at (-0.326, -1.066, 1.286); force (-0.007, -0.005, 0.004)
H20: at (2.339, -0.826, 2.470); force (0.000, 0.000, 0.001)
H21: at (0.943, 2.223, 2.774); force (0.002, 0.003, -0.001)

**NC(=O)/C=C/[C@@H]1C[C@@H]1[SiH3]**

N1: at (1.537, 0.472, 3.126); force (1.590, 4.699, -2.084)
C2: at (1.082, -0.527, 2.320); force (0.090, 0.290, -0.399)
O3: at (0.802, -1.630, 2.752); force (0.010, 0.007, 0.160)
C4: at (0.948, -0.147, 0.888); force (-0.027, -0.030, -0.023)
C5: at (0.497, -1.038, 0.002); force (0.014, 0.023, 0.050)
C6: at (0.277, -0.806, -1.438); force (-0.024, 0.008, -0.036)
C7: at (0.360, 0.545, -2.069); force (0.007, 0.031, 0.033)
C8: at (-0.996, -0.111, -1.921); force (0.014, -0.021, -0.015)
Si9: at (-2.258, 0.589, -0.754); force (0.010, -0.004, 0.015)
H10: at (1.951, 1.606, 2.641); force (-1.816, -5.127, 2.214)
H11: at (1.712, 0.258, 4.090); force (0.146, 0.182, 0.116)
H12: at (1.222, 0.858, 0.594); force (-0.005, -0.031, -0.002)
H13: at (0.254, -2.024, 0.385); force (0.004, -0.006, -0.004)
H14: at (0.577, -1.636, -2.064); force (0.002, -0.008, -0.006)
H15: at (0.572, 1.392, -1.431); force (-0.007, -0.021, -0.016)
H16: at (0.788, 0.609, -3.058); force (-0.002, -0.004, -0.001)
H17: at (-1.401, -0.530, -2.834); force (0.003, 0.004, 0.003)
H18: at (-2.983, -0.476, -0.034); force (0.002, 0.001, 0.003)
H19: at (-3.232, 1.375, -1.538); force (-0.007, 0.008, -0.001)
H20: at (-1.612, 1.484, 0.226); force (-0.002, -0.001, -0.006)

**CN(C)[C@@H](O)/C=C/C(=O)Br**

C1: at (-1.114, 1.149, -0.933); force (0.012, 0.023, -0.014)
N2: at (-1.211, -0.300, -0.823); force (-0.019, -0.010, 0.017)
C3: at (-2.234, -0.692, 0.129); force (-0.006, 0.011, 0.025)
C4: at (0.069, -0.944, -0.575); force (-0.094, -0.028, -0.116)
O5: at (0.870, -0.875, -1.724); force (-1.918, -0.781, -2.678)
C6: at (0.829, -0.352, 0.576); force (0.028, 0.009, -0.046)
C7: at (2.046, 0.183, 0.472); force (0.021, 0.014, 0.010)
C8: at (2.791, 0.798, 1.579); force (0.003, -0.008, -0.014)
O9: at (3.871, 1.280, 1.498); force (0.000, -0.001, 0.000)
Br10: at (1.881, 0.807, 3.331); force (-0.003, 0.003, 0.001)
H11: at (-0.957, 1.640, 0.036); force (-0.002, -0.006, 0.003)
H12: at (-0.289, 1.409, -1.592); force (-0.007, -0.009, 0.006)
H13: at (-2.037, 1.531, -1.366); force (-0.003, -0.001, 0.004)
H14: at (-2.311, -1.777, 0.166); force (0.003, 0.000, -0.003)
H15: at (-3.191, -0.291, -0.199); force (-0.001, -0.002, 0.002)
H16: at (-2.046, -0.318, 1.146); force (-0.006, -0.003, -0.010)
H17: at (-0.162, -1.986, -0.324); force (-0.009, -0.017, 0.018)
H18: at (0.236, -1.121, -2.533); force (2.028, 0.816, 2.776)
H19: at (0.326, -0.360, 1.534); force (-0.019, -0.006, 0.011)
H20: at (2.575, 0.198, -0.471); force (-0.008, -0.001, 0.009)